Acidities, computed (gas phase, 298.15 K, ±3 kJ/mol):

**C#CCNCC(C)(C)C**

| ion formed | atom | deprotonation enthalpy (kJ/mol) |
| --- | --- | --- |
| [C-]#CCNCC(C)(C)C | C | 1574 |
| C#CC[N-]CC(C)(C)C | N | 1598 |

**CP(C)C1(C(F)(F)F)OCCC(Sc2cn[nH]c2F)CO1**

| ion formed | atom | deprotonation enthalpy (kJ/mol) |
| --- | --- | --- |
| CP(C)C1(C(F)(F)F)OCCC(Sc2cn[n-]c2F)CO1 | N | 1389 |